Calculated geometry (isolated molecules, Å, at the energy minimum):

**COC(=O)[C@@H]1C[C@H](OC(F)(F)F)CCC[C@H]1C=O, C11H15F3O4**

Rotational constants (GHz): 0.573, 0.269, 0.205

33
C11H15F3O4
O 2.253 -1.624 -0.520
H -0.663 2.303 1.471
H -2.089 -0.381 1.466
C 3.609 -2.039 -0.728
H 1.295 1.138 2.002
F -1.782 0.766 -4.528
H -2.157 2.108 -0.314
H -2.965 1.088 1.815
O 0.570 -1.706 2.837
F -0.645 -0.781 -3.545
H -1.420 -0.700 -1.161
C -1.223 0.373 -1.096
H 3.560 -2.833 -1.464
H -1.016 1.529 2.989
H 0.378 -0.061 3.971
C 0.242 0.573 -0.743
C 0.468 -0.511 2.965
H 0.086 -1.172 0.499
C -1.651 0.094 -3.398
O -1.443 0.961 -2.408
H 0.822 0.229 -1.598
C -2.083 0.700 1.305
H 0.456 1.636 -0.609
C -0.836 1.329 1.930
C 2.104 -0.642 0.376
H 4.036 -2.401 0.203
H 4.205 -1.208 -1.096
O 3.022 -0.136 0.972
C 0.439 0.480 1.826
H -3.229 0.736 -0.524
C 0.649 -0.237 0.498
C -2.236 1.027 -0.179
F -2.760 -0.638 -3.216

**NC(=O)/C=N/C(=O)CBr, C4H5BrN2O2**

Rotational constants (GHz): 1.757, 0.568, 0.481

14
C4H5BrN2O2
H -0.218 -0.893 1.607
C 0.393 -2.158 -0.083
C -0.837 2.370 0.088
C 0.217 1.469 0.678
O 0.166 -3.187 0.523
H 1.026 -1.181 -1.759
N 0.858 -2.079 -1.345
O 0.903 1.792 1.613
H -0.693 2.502 -0.979
C 0.159 -0.832 0.586
H 1.056 -2.925 -1.845
Br -2.580 1.549 0.317
H -0.848 3.314 0.617
N 0.398 0.257 -0.020

**NC(=O)/C=N\C(=O)CBr, C4H5BrN2O2**

Rotational constants (GHz): 1.498, 0.895, 0.680

14
C4H5BrN2O2
C -0.439 -1.240 -0.847
N 1.108 0.511 -1.541
H -0.971 -2.056 -1.327
Br -1.635 1.664 0.917
H -0.016 1.113 2.731
H 1.686 0.273 -0.753
C -0.042 -0.140 -1.805
O -0.768 0.084 -2.754
H 1.375 1.259 -2.155
O 1.547 -0.227 1.283
H -1.297 -0.139 2.586
C 0.342 -0.321 1.197
N -0.297 -1.274 0.412
C -0.592 0.492 2.056

**CNc1c(CS(=O)(=O)[C@@H]2CS[C@@H]3CCCC[C@@H]23)ccc(Cl)c1Cl, C16H21Cl2NO2S2**

Rotational constants (GHz): 0.289, 0.158, 0.130

44
C16H21Cl2NO2S2
H -0.420 0.596 -0.657
Cl 0.863 -4.697 3.221
C 0.636 1.637 0.900
C 2.779 -1.820 1.257
C 0.360 -3.154 1.046
C -0.515 1.537 -0.105
H -1.708 1.548 -2.586
C -2.979 1.084 -0.120
C -3.164 2.204 -1.146
C -0.674 2.688 -1.089
O 3.180 1.200 1.297
H -3.875 0.970 0.491
C 2.179 -0.281 -0.630
H -4.002 1.970 -1.802
H -0.626 -2.221 -2.937
H 1.090 -2.168 -2.533
H 3.154 -3.091 2.952
C -1.774 1.400 0.746
C -1.898 2.432 -1.969
H -2.045 3.268 -2.654
O 2.484 2.277 -0.829
H 0.131 -3.584 -2.085
S 2.251 1.309 0.206
C 1.246 -3.475 2.071
H -1.158 -2.056 -0.652
C 0.667 -2.141 0.124
C 1.878 -1.451 0.258
H 1.457 -0.173 -1.433
H -1.952 2.341 1.278
C 0.326 0.774 2.147
H 3.709 -1.280 1.354
H -0.806 3.622 -0.531
S -1.365 0.123 1.962
H 0.396 1.384 3.044
Cl -1.138 -3.993 0.899
H 0.765 2.681 1.202
C 0.111 -2.495 -2.186
N -0.217 -1.812 -0.930
H 1.010 -0.063 2.260
H -2.806 0.132 -0.631
H 0.223 2.803 -1.694
H -3.422 3.127 -0.619
C 2.468 -2.819 2.163
H 3.181 -0.334 -1.061

**CNc1c(CS(=O)(=O)[C@@H]2CS[C@H]3CCCC[C@@H]32)ccc(Cl)c1Cl, C16H21Cl2NO2S2**

Rotational constants (GHz): 0.342, 0.109, 0.105

44
C16H21Cl2NO2S2
H -1.088 -2.541 -4.543
H -1.336 1.059 2.876
H -0.706 2.822 -1.609
C 1.637 0.643 -3.749
H 0.779 0.765 0.157
C 0.143 0.781 4.423
H -1.826 -1.006 -4.091
C 1.948 1.981 -3.518
H -1.302 -1.438 2.505
C 0.479 0.069 -3.198
H -0.641 -1.050 -5.402
H 0.016 -0.762 5.930
Cl 2.674 -0.331 -4.725
H 1.407 -0.113 2.263
H -1.406 -0.630 4.911
C 0.165 -0.031 0.579
H 0.019 -1.716 -0.835
O -1.654 1.831 0.375
H -2.477 0.721 -1.953
O -2.449 -0.507 0.612
C -0.249 1.033 2.967
C -0.356 0.866 -2.400
Cl 3.375 2.682 -4.177
N 0.150 -1.284 -3.427
C 0.215 -1.713 4.001
H -0.158 -2.682 4.335
C -0.213 -1.439 2.569
H -1.601 -0.820 -1.898
H 1.307 -1.750 4.046
C 0.320 -0.088 2.106
C -0.313 -0.596 4.903
C -0.055 2.216 -2.221
H -0.281 1.558 5.059
S 0.430 -2.637 1.368
H 0.977 -1.782 -3.727
C -0.905 -1.475 -4.429
H 1.330 3.814 -2.613
C -1.528 0.244 -1.699
H 1.231 0.851 4.518
C 0.594 -1.401 0.033
S -1.498 0.431 0.088
H 1.639 -1.351 -0.269
H 0.118 2.003 2.628
C 1.089 2.773 -2.768

**CNc1c(CS(=O)(=O)[C@@H]2CS[C@H]3CCCC[C@H]32)ccc(Cl)c1Cl, C16H21Cl2NO2S2**

Rotational constants (GHz): 0.268, 0.171, 0.137

44
C16H21Cl2NO2S2
C 1.109 -1.684 0.941
C 0.657 -4.050 0.809
O 1.331 0.557 -2.662
H -1.979 -0.149 -3.384
H -3.017 -0.358 -1.973
H -0.579 1.944 2.098
C -0.665 0.844 -0.450
H -2.649 0.554 0.340
O 0.070 -1.321 -3.686
Cl 0.449 -1.453 3.552
H 3.364 -0.034 -0.984
C -2.124 0.139 -2.346
H -2.268 1.687 2.508
C 2.822 -0.329 -0.096
C -0.865 2.177 -1.174
C 1.447 -1.820 -1.550
C -0.915 -0.262 -1.481
H 1.314 -4.169 -0.049
H -1.381 -0.262 1.247
S -2.352 1.941 -2.206
C -1.585 1.852 1.674
H -2.969 3.048 0.551
S 0.518 -0.619 -2.516
H -0.511 -2.607 1.629
H -1.280 4.255 -0.797
C -0.990 3.370 -0.230
C 3.069 0.319 1.104
C 1.361 -1.021 2.151
H 0.010 3.570 0.169
H -1.102 -1.219 -0.987
C -1.948 3.132 0.930
H 1.227 -4.295 1.710
H 0.359 0.812 -0.073
H -0.168 -4.750 0.707
H 2.314 -2.011 -2.185
C 2.318 -0.010 2.224
H -1.923 3.988 1.605
N 0.117 -2.685 0.841
C -1.630 0.664 0.723
C 1.830 -1.301 -0.199
H 0.824 -2.707 -1.513
Cl 2.598 0.833 3.698
H 3.820 1.090 1.179
H -0.026 2.338 -1.848